**Enthalpies of isomers, calculated (isolated molecules, 298.15 K)**

**C9H13NO3 (±0.2 kcal/mol)**

isomer                          enthalpy above the lowest of these (kcal/mol)
C=C[C@@H](N/C=C/CC(C)=O)C(=O)O  1.6
C=C[C@@H](N/C=C\CC(C)=O)C(=O)O  0.0

**C8H14OSi (±0.2 kcal/mol)**

isomer                 enthalpy above the lowest of these (kcal/mol)
C#CC/C=C/O[Si](C)(C)C  0.3
C#CC/C=C\O[Si](C)(C)C  0.0

**C6H12N2Si (±0.4 kcal/mol)**

isomer                    enthalpy above the lowest of these (kcal/mol)
C[Si](C)(C)[C@@H]1CN1C#N  44.7
C[Si](C)(C)c1cc[nH]n1     15.4
C[Si](C)(C)c1ccn[nH]1     14.0
C[Si](C)(C)n1cccn1        0.0